Calculated enthalpies of isomers of C9H20N2O3Si (isolated molecules, 298.15 K, ±1 kJ/mol):

isomer: relative enthalpy (kJ/mol)
- C[Si](C)(C)[C@@H]1[C@@H](O)COC[C@@H]1N(N)C=O: 18
- C[Si](C)(C)[C@H]1[C@H](N(N)C=O)COC[C@@H]1O: 15
- C[Si](C)(C)[C@@H]1[C@H](O)COC[C@H]1N(N)C=O: 2
- C[Si](C)(C)[C@@H]1[C@H](N(N)C=O)COC[C@@H]1O: 0